Distorted molecules: calculated positions (Å) and forces (eV/Å, ±0.009); atoms in the order of the SMILES, hydrogens last

C=CC/C=C\C=C=O

Energy above the relaxed shape: 0.136 eV

atom x y z Fx Fy Fz
C1 1.708 -0.411 1.228 2.740 0.276 0.360
C2 0.565 -0.278 1.830 -2.388 -0.247 0.145
C3 -0.786 -0.509 1.151 0.292 0.278 -0.091
C4 -0.742 -1.067 -0.248 0.402 0.625 -0.756
C5 -0.573 -0.323 -1.381 -0.153 0.077 1.562
C6 -0.414 1.150 -1.364 0.045 -0.349 0.638
C7 -0.297 1.826 -2.487 0.171 0.497 -1.281
O8 -0.184 2.385 -3.513 -0.151 -0.470 1.091
H9 2.642 -0.224 1.783 -0.544 -0.115 -0.290
H10 1.845 -0.673 0.205 -0.249 -0.188 -0.600
H11 0.500 -0.011 2.876 0.111 0.059 0.025
H12 -1.394 -1.141 1.784 -0.057 -0.377 0.169
H13 -1.328 0.435 1.157 -0.035 0.272 -0.109
H14 -0.780 -2.148 -0.353 -0.055 0.143 -0.038
H15 -0.537 -0.826 -2.332 -0.004 0.014 -0.192
H16 -0.306 1.731 -0.432 -0.124 -0.492 -0.632

CC(=O)CCC(=O)C(=O)CBr

Energy above the relaxed shape: 7.839 eV

atom x y z Fx Fy Fz
C1 -0.920 -2.502 1.419 15.718 -9.029 -11.067
C2 -0.183 -1.362 0.667 -2.603 2.011 0.385
O3 -0.538 -0.208 0.997 0.965 -1.926 -0.297
C4 0.770 -1.486 -0.602 4.532 -0.609 12.737
C5 1.503 -0.162 -0.595 0.916 -1.638 -1.910
C6 0.448 0.718 -0.927 -6.304 5.103 -6.503
O7 -0.396 0.625 -1.959 3.209 -1.200 3.412
C8 0.201 2.143 -0.439 7.297 0.171 6.571
O9 1.480 2.569 0.172 -7.156 -1.145 -3.506
C10 -1.212 2.784 -0.199 4.565 2.646 -5.884
Br11 -1.160 4.539 0.661 0.169 -0.684 -0.399
H12 -1.560 -2.208 1.913 -11.426 4.756 8.700
H13 -1.082 -3.378 0.587 -0.679 2.311 1.821
H14 -0.048 -3.236 1.960 -2.292 2.456 -0.683
H15 1.458 -2.285 0.052 -1.040 1.302 -2.643
H16 0.200 -1.901 -1.237 -3.203 -2.454 -5.760
H17 2.023 0.326 0.215 0.050 -1.102 0.946
H18 2.235 -0.471 -1.354 0.021 1.607 -0.496
H19 -1.882 2.245 0.302 -2.329 -2.605 1.758
H20 -1.441 2.901 -1.378 -0.414 0.027 2.818